Calculated electron affinities of radicals (gas phase, 298.15 K, ±0.02 eV)

| radical | anion | electron affinity (eV) |
| --- | --- | --- |
| Cc1csc(C[NH])n1 | Cc1csc(C[NH-])n1 | 1.320 |
| CC(C)(C)C=CC=C[NH] | CC(C)(C)C=CC=C[NH-] | 1.370 |
| CCN1CCN([S])CC1 | CCN1CCN([S-])CC1 | 1.379 |
| [NH]CNC(=O)c1cccc(Br)c1 | [NH-]CNC(=O)c1cccc(Br)c1 | 1.643 |
| COC(=O)Nc1c(Cn2ccnc2[NH])cc(N)nc1F | COC(=O)Nc1c(Cn2ccnc2[NH-])cc(N)nc1F | 1.857 |
| CCC1CCN(C[O])C1 | CCC1CCN(C[O-])C1 | 2.086 |
| CSC1=C[N]c2cc(C(C)(C)C)ccc21 | CSc1c[n-]c2cc(C(C)(C)C)ccc12 | 2.433 |
| NC(=O)[CH]SSCC=O | NC(=O)[CH-]SSCC=O | 2.634 |
| Nc1nc(=O)[nH]cc1[S] | Nc1nc(=O)[nH]cc1[S-] | 2.667 |
| COC(=O)Nc1c(Cn2ccnc2N)cc([NH])nc1F | COC(=O)Nc1c(Cn2ccnc2N)cc([NH-])nc1F | 2.719 |
| COC(=O)[N]c1c(Cn2ccnc2N)cc(N)nc1F | COC(=O)[N-]c1c(Cn2ccnc2N)cc(N)nc1F | 2.969 |
| NC(=O)CSS[CH]C=O | NC(=O)CSS[CH-]C=O | 3.090 |
| NC1=NC(=O)[N]C=C1S | Nc1nc(=O)[n-]cc1S | 3.187 |
| NC[N]C(=O)c1cccc(Br)c1 | NC[N-]C(=O)c1cccc(Br)c1 | 3.269 |
| [NH]C(=O)CSSCC=O | [NH-]C(=O)CSSCC=O | 3.349 |
| [NH]c1nc(=O)[nH]cc1S | [NH-]c1nc(=O)[nH]cc1S | 3.470 |
| CC(=O)[N]C(Cl)c1ccns1 | CC(=O)[N-]C(Cl)c1ccns1 | 3.746 |